# Calculated proton affinities (isolated molecules, 298.15 K, from a machine-learned potential, ±0.4 kcal/mol)

## C=C(C)C(Br)CO

ion formed: atom, proton affinity (kcal/mol)
C=C(C)C(Br)C[OH2+]: O, 188.2

## CC#CC(Br)CO

CC#CC(Br)C[OH2+]: O, 188.0

## COc1ccc(C(Br)CO)cc1

COc1ccc(C(Br)C[OH2+])cc1: O, 191.3
C[OH+]c1ccc(C(Br)CO)cc1: O, 185.7

## C[Si](C)(C)C(Br)CO

C[Si](C)(C)C(Br)C[OH2+]: O, 192.0